A relaxed molecule, calculated positions (pm). Atoms in the order of the SMILES, hydrogens last

COc1ccc(N(C)C)[nH]1:

Aromatic bonds: C3:C4, C3:N10, C4:C5, C5:C6, C6:N10

Angles: C1–O2–C3 113°, O2–C3–C4 134°, O2–C3–N10 117°, C4–C3–N10 109°, C3–C4–C5 106°, C4–C5–C6 108°, C5–C6–N7 133°, C5–C6–N10 108°, N7–C6–N10 119°, C6–N7–C8 112°, C6–N7–C9 113°, C8–N7–C9 111°, C3–N10–C6 109°

C1: at (-141.9, 365.4, 25.6)
O2: at (-169.1, 229.8, 56.2)
C3: at (-67.4, 146.9, 24.5)
C4: at (56.1, 165.6, -30.7)
C5: at (117.2, 35.4, -37.7)
C6: at (28.5, -54.9, 14.2)
N7: at (35.3, -193.2, 37.2)
C8: at (170.4, -244.4, 23.1)
C9: at (-57.7, -269.5, -45.4)
N10: at (-85.5, 14.0, 50.8)
H11: at (-229.6, 421.9, 55.3)
H12: at (-124.2, 377.7, -81.4)
H13: at (-54.6, 400.4, 80.7)
H14: at (98.5, 258.7, -63.6)
H15: at (214.7, 13.0, -77.0)
H16: at (171.0, -349.6, 50.9)
H17: at (207.8, -235.6, -79.8)
H18: at (237.1, -189.9, 89.3)
H19: at (-30.0, -266.2, -151.6)
H20: at (-58.1, -373.1, -12.1)
H21: at (-158.3, -229.6, -35.1)
H22: at (-160.2, -23.2, 106.5)